Conformers of CC(=O)c1csnc1OC(F)(F)F, calculated (isolated molecules, atoms numbered as in the SMILES, hydrogens last, from a machine-learned potential, ±0.004 eV)

conformer  shape                                                  relative energy (eV)
1          C1-C2-C4-C5 179°; N7-C8-O9-C10 0°; C8-O9-C10-F11 61°   0.000
2          C1-C2-C4-C5 -1°; N7-C8-O9-C10 0°; C8-O9-C10-F11 -180°  0.100
3          C1-C2-C4-C5 2°; N7-C8-O9-C10 83°; C8-O9-C10-F11 48°    0.159